**Proton affinities of CC(=O)OCC(=O)N(C)CC(N)=O, calculated (isolated molecules, 298.15 K, ±2 kJ/mol)**

ion formed,atom,proton affinity (kJ/mol)
CC(=O)OCC(=[OH+])N(C)CC(N)=O,O,924